## Bond dissociation enthalpy by substituent, calculated (gas phase, 298.15 K, ±0.02 eV)

substituent: molecule, product, bond dissociation enthalpy (eV)
propynyl: CC#CCC(=C=O)c1ccc(C)cc1, [CH2]C#CC + Cc1ccc([C]=C=O)cc1, 3.091
4-pyridyl: Cc1ccc(C(=C=O)Cc2ccncc2)cc1, Cc1ccc([C]=C=O)cc1 + [CH2]c1ccncc1, 3.142
cyclopropyl: Cc1ccc(C(=C=O)CC2CC2)cc1, Cc1ccc([C]=C=O)cc1 + [CH2]C1CC1, 3.517
chloro: Cc1ccc(C(=C=O)CCl)cc1, Cc1ccc([C]=C=O)cc1 + [CH2]Cl, 3.534
methylsulfinyl: Cc1ccc(C(=C=O)CS(C)=O)cc1, Cc1ccc([C]=C=O)cc1 + [CH2]S(C)=O, 3.624
fluoromethyl: Cc1ccc(C(=C=O)CCF)cc1, Cc1ccc([C]=C=O)cc1 + [CH2]CF, 3.625
H: CC(=C=O)c1ccc(C)cc1, [CH3] + Cc1ccc([C]=C=O)cc1, 3.628